Calculated bond strengths (gas phase, 298.15 K, some bonds left out, machine-learned potential, ±2 kJ/mol)

CC(=O)CC(=O)OCBr:

bond: radicals formed, bond dissociation enthalpy (kJ/mol)
C-Br: [CH2]OC(=O)CC(C)=O + [Br] (bromine atom), 287
C-C: C[C]=O (acetyl radical) + [CH2]C(=O)OCBr, 326
C-C: [CH3] (methyl radical) + O=[C]CC(=O)OCBr, 360
C-C: [CH2]C(C)=O + O=[C]OCBr, 365
C-O: CC(=O)CC([O])=O + [CH2]Br, 367
C-H: CC(=O)[CH]C(=O)OCBr + [H] (hydrogen atom), 396
C-O: CC(=O)C[C]=O + [O]CBr, 403
C-H: [CH2]C(=O)CC(=O)OCBr + [H] (hydrogen atom), 404
C-H: CC(=O)CC(=O)O[CH]Br + [H] (hydrogen atom), 419

ClCC(Br)CCl:

C-Br: ClC[CH]CCl + [Br] (bromine atom), 286
C-Cl: [Cl] (chlorine atom) + [CH2]C(Br)CCl, 341
C-C: [CH2]Cl + ClC[CH]Br, 362
C-H: ClC[C](Br)CCl + [H] (hydrogen atom), 406
C-H: Cl[CH]C(Br)CCl + [H] (hydrogen atom), 407

COC(=O)C1CCCCO1:

C-O: [CH3] (methyl radical) + [O]C(=O)C1CCCCO1, 364
C-C: CO[C]=O + [CH]1CCCCO1, 366
C-H: COC(=O)C1CCC[CH]O1 + [H] (hydrogen atom), 403
C-O: C[O] (methoxy radical) + O=[C]C1CCCCO1, 412
C-H: COC(=O)C1C[CH]CCO1 + [H] (hydrogen atom), 415
C-H: [CH2]OC(=O)C1CCCCO1 + [H] (hydrogen atom), 416
C-H: COC(=O)C1[CH]CCCO1 + [H] (hydrogen atom), 417
C-H: COC(=O)C1CC[CH]CO1 + [H] (hydrogen atom), 420

COC(=O)CCC(=O)c1ccc([N+](=O)[O-])cc1:

C-N: COC(=O)CCC(=O)c1cc[c]cc1 + O=[N+][O-], 304
C-C: [CH2]C(=O)OC + [CH2]C(=O)c1ccc([N+](=O)[O-])cc1, 343
C-C: [CH2]CC(=O)OC + O=[C]c1ccc([N+](=O)[O-])cc1, 363
C-O: [CH3] (methyl radical) + [O]C(=O)CCC(=O)c1ccc([N+](=O)[O-])cc1, 372
C-H: COC(=O)C[CH]C(=O)c1ccc([N+](=O)[O-])cc1 + [H] (hydrogen atom), 389
C-H: COC(=O)[CH]CC(=O)c1ccc([N+](=O)[O-])cc1 + [H] (hydrogen atom), 398
C-C: CO[C]=O + [CH2]CC(=O)c1ccc([N+](=O)[O-])cc1, 398
C-C: COC(=O)CC[C]=O + O=[N+]([O-])c1cc[c]cc1, 413
C-H: [CH2]OC(=O)CCC(=O)c1ccc([N+](=O)[O-])cc1 + [H] (hydrogen atom), 417
C-O: C[O] (methoxy radical) + O=[C]CCC(=O)c1ccc([N+](=O)[O-])cc1, 425
C-H: COC(=O)CCC(=O)c1[c]cc([N+](=O)[O-])cc1 + [H] (hydrogen atom), 471
C-H: COC(=O)CCC(=O)c1c[c]c([N+](=O)[O-])cc1 + [H] (hydrogen atom), 483

CN(C)c1cc(O)oc1N:

O-H: CN(C)c1cc([O])oc1N + [H] (hydrogen atom), 237
C-N: [CH3] (methyl radical) + C[N]c1cc(O)oc1N, 249
N-H: CN(C)c1cc(O)oc1[NH] + [H] (hydrogen atom), 289
C-N: C[N]C + Nc1[c]cc(O)o1, 414
C-N: CN(C)c1[c]oc(O)c1 + [NH2] (amino radical), 417
C-H: CN(C)c1[c]c(O)oc1N + [H] (hydrogen atom), 467
C-O: CN(C)c1c[c]oc1N + [OH] (hydroxyl radical), 487

COC(=O)N1CCOC(C=O)C1:

C-C: COC(=O)N1C[CH]OCC1 + [CH]=O (formyl radical), 335
C-H: COC(=O)N1CCO[C](C=O)C1 + [H] (hydrogen atom), 351
C-O: [CH3] (methyl radical) + [O]C(=O)N1CCOC(C=O)C1, 362
C-H: COC(=O)N1CCOC([C]=O)C1 + [H] (hydrogen atom), 380
C-H: COC(=O)N1[CH]C(C=O)OCC1 + [H] (hydrogen atom), 394
C-H: COC(=O)N1[CH]COC(C=O)C1 + [H] (hydrogen atom), 396
C-N: CO[C]=O + O=CC1C[N]CCO1, 405
C-H: COC(=O)N1C[CH]OC(C=O)C1 + [H] (hydrogen atom), 408
C-O: C[O] (methoxy radical) + O=[C]N1CCOC(C=O)C1, 413
C-H: [CH2]OC(=O)N1CCOC(C=O)C1 + [H] (hydrogen atom), 416

NC=S:

C-H: N[C]=S + [H] (hydrogen atom), 386
N-H: [NH]C=S + [H] (hydrogen atom), 405
C-N: [NH2] (amino radical) + [CH]=S, 415

O=C(O)CC(=O)Nc1cccc(C(F)(F)F)c1:

C-C: [CH2]C(=O)O + O=[C]Nc1cccc(C(F)(F)F)c1, 355
C-N: O=[C]CC(=O)O + [NH]c1cccc(C(F)(F)F)c1, 369
C-C: O=[C]O + [CH2]C(=O)Nc1cccc(C(F)(F)F)c1, 374
C-H: O=C(O)[CH]C(=O)Nc1cccc(C(F)(F)F)c1 + [H] (hydrogen atom), 387
N-H: O=C(O)CC(=O)[N]c1cccc(C(F)(F)F)c1 + [H] (hydrogen atom), 423
C-C: O=C(O)CC(=O)Nc1c[c]ccc1 + F[C](F)F, 462
C-O: O=[C]CC(=O)Nc1cccc(C(F)(F)F)c1 + [OH] (hydroxyl radical), 464
O-H: [O]C(=O)CC(=O)Nc1cccc(C(F)(F)F)c1 + [H] (hydrogen atom), 470
C-H: O=C(O)CC(=O)Nc1c[c]cc(C(F)(F)F)c1 + [H] (hydrogen atom), 474
C-N: [NH]C(=O)CC(=O)O + FC(F)(F)c1c[c]ccc1, 475
C-H: O=C(O)CC(=O)Nc1[c]ccc(C(F)(F)F)c1 + [H] (hydrogen atom), 475
C-H: O=C(O)CC(=O)Nc1[c]c(C(F)(F)F)ccc1 + [H] (hydrogen atom), 480
C-H: O=C(O)CC(=O)Nc1cc[c]c(C(F)(F)F)c1 + [H] (hydrogen atom), 481
C-F: O=C(O)CC(=O)Nc1cccc([C](F)F)c1 + [F] (fluorine atom), 501